# Conformers of C[C@H]([P@](C)CN(C)C)[C@](Cl)(CCl)N1CCCCC1 (calculated, isolated molecules, atoms numbered as in the SMILES, hydrogens last, from a machine-learned potential, ±0.4 kJ/mol)

conformer: shape, ΔE (kJ/mol)
1: C1-C2-P3-C4 75°; C2-P3-C5-N6 -180°; P3-C5-N6-C7 -163°; C1-C2-C9-Cl10 -164°; C2-C9-C11-Cl12 -73°, 0.00
2: C1-C2-P3-C4 37°; C2-P3-C5-N6 177°; P3-C5-N6-C7 -163°; C1-C2-C9-Cl10 -58°; C2-C9-C11-Cl12 -93°; C9 on N13 equatorial, 2.00
3: C1-C2-P3-C4 76°; C2-P3-C5-N6 -155°; P3-C5-N6-C7 173°; C1-C2-C9-Cl10 80°; C2-C9-C11-Cl12 -68°; C9 on N13 equatorial, 2.11
4: C1-C2-P3-C4 -173°; C2-P3-C5-N6 53°; P3-C5-N6-C7 116°; C1-C2-C9-Cl10 74°; C2-C9-C11-Cl12 -65°; C9 on N13 equatorial, 4.16
5: C1-C2-P3-C4 78°; C2-P3-C5-N6 -81°; P3-C5-N6-C7 -76°; C1-C2-C9-Cl10 -176°; C2-C9-C11-Cl12 -85°, 6.93